# Isomers of C14H11NO3, computed (gas phase, 298.15 K, from a machine-learned potential, ±0.3 kcal/mol)

| isomer | enthalpy above the lowest of these (kcal/mol) |
| --- | --- |
| O=[N+]([O-])c1cccc(/C=C/Oc2ccccc2)c1 | 1.0 |
| O=[N+]([O-])c1cccc(/C=C\Oc2ccccc2)c1 | 0.0 |